Relaxed molecules: computed positions (Å); atoms in no particular order

atom x y z
C1 -0.850 -0.677 -0.677
C2 0.159 0.319 -0.731
H3 -0.357 -0.250 2.329
H4 -1.546 -3.007 -1.967
N5 -1.141 -0.975 0.596
H6 0.603 0.757 -1.607
H7 2.608 0.278 2.008
H8 -3.166 -1.239 -2.057
Si9 -1.725 -1.547 -2.066
C10 0.454 0.614 0.581
C11 1.402 1.579 1.211
N12 -0.350 -0.177 1.328
H13 -1.137 -1.069 -3.333
O14 2.080 1.013 2.325
H15 0.867 2.439 1.609
H16 2.099 1.940 0.453

Bonds of each atom but hydrogen, with their lengths:
C1: C2 1.419, N5 1.339, Si9 1.858
C2: C1 1.419, H6 1.075, C10 1.377
N5: C1 1.339, N12 1.341
Si9: C1 1.858, H4 1.474, H8 1.474, H13 1.476
C10: C2 1.377, C11 1.492, N12 1.353
C11: C10 1.492, O14 1.422, H15 1.088, H16 1.091
N12: H3 1.004, N5 1.341, C10 1.353
O14: H7 0.959, C11 1.422

Aromatic bonds: C1:C2, C1:N5, C2:C10, N5:N12, C10:N12

SMILES: OCc1cc([SiH3])n[nH]1

Atoms in the order of the SMILES: O14, C11, C10, C2, C1, Si9, N5, N12


atom x y z
H1 -0.425 1.417 -2.170
O2 0.488 1.650 -1.959
C3 -0.346 0.096 -0.320
H4 1.664 0.287 -0.951
O5 -1.400 0.110 -0.945
B6 -0.248 -0.837 0.982
O7 -1.335 -1.562 1.322
H8 0.867 -1.461 2.439
H9 -2.048 -1.398 0.696
H10 1.075 1.624 0.019
O11 0.906 -0.871 1.683
C12 0.801 0.944 -0.795

Bonds of each atom but hydrogen, with their lengths:
O2: H1 0.966, C12 1.397
C3: O5 1.225, B6 1.605, C12 1.503
O5: C3 1.225
B6: C3 1.605, O7 1.350, O11 1.351
O7: B6 1.350, H9 0.963
O11: B6 1.351, H8 0.960
C12: O2 1.397, C3 1.503, H4 1.096, H10 1.095

Double bond: C3=O5

SMILES: O=C(CO)B(O)O

Atoms in the order of the SMILES: O5, C3, C12, O2, B6, O11, O7